**Enthalpies of isomers (computed, isolated molecules, 298.15 K)**

C7H7NO3 (±0.9 kJ/mol)

isomer	relative enthalpy (kJ/mol)
N#CC[C@H](C=O)/C=C\C(=O)O	0
N#CC[C@H](C=O)/C=C/C(=O)O	2

C8H10BFO2 (±2 kJ/mol)

isomer	relative enthalpy (kJ/mol)
OB(O)C[C@H](F)c1ccccc1	0
OB(O)[C@H](F)Cc1ccccc1	9
OB(O)[C@H](CF)c1ccccc1	10
OB(O)Cc1cccc(CF)c1	6
OB(O)CCc1ccc(F)cc1	6

C13H18N6O3S (±1.4 kJ/mol)

isomer	relative enthalpy (kJ/mol)
CCOc1ncccc1/C(=C\CN(CNO)c1nnon1)SC	0
CCOc1ncccc1/C(=C/CN(CNO)c1nnon1)SC	9

C11H9NO2 (±1 kJ/mol)

isomer	relative enthalpy (kJ/mol)
C#C/C=N\OC(=O)Cc1ccccc1	0
C#C/C=N/OC(=O)Cc1ccccc1	1